Conformers, computed (gas phase, atoms numbered as in the SMILES, hydrogens last, ±0.004 eV)

**CN(CCC(=O)c1ncno1)COc1noc2ncncc12**

conformer: shape, relative energy (eV)
1: C1-N2-C3-C4 161°; N2-C3-C4-C5 -41°; C3-C4-C5-O6 118°; C4-C5-C7-N8 -8°; C1-N2-C12-O13 59°, 0.000
2: C1-N2-C3-C4 -63°; N2-C3-C4-C5 76°; C3-C4-C5-O6 41°; C4-C5-C7-N8 6°; C1-N2-C12-O13 67°, 0.017
3: C1-N2-C3-C4 -78°; N2-C3-C4-C5 56°; C3-C4-C5-O6 -122°; C4-C5-C7-N8 7°; C1-N2-C12-O13 65°, 0.049
4: C1-N2-C3-C4 -65°; N2-C3-C4-C5 91°; C3-C4-C5-O6 11°; C4-C5-C7-N8 -1°; C1-N2-C12-O13 -67°, 0.084
5: C1-N2-C3-C4 -76°; N2-C3-C4-C5 178°; C3-C4-C5-O6 98°; C4-C5-C7-N8 -4°; C1-N2-C12-O13 -66°, 0.093

**CN(CCC(F)F)c1ncno1**

1: C1-N2-C3-C4 117°; N2-C3-C4-C5 -57°; C3-C4-C5-F6 -57°; C1-N2-C8-N9 171°, 0.000
2: C1-N2-C3-C4 -79°; N2-C3-C4-C5 -179°; C3-C4-C5-F6 -62°; C1-N2-C8-N9 166°, 0.009
3: C1-N2-C3-C4 114°; N2-C3-C4-C5 -58°; C3-C4-C5-F6 -58°; C1-N2-C8-N9 -7°, 0.016
4: C1-N2-C3-C4 106°; N2-C3-C4-C5 -69°; C3-C4-C5-F6 -52°; C1-N2-C8-N9 180°, 0.020
5: C1-N2-C3-C4 66°; N2-C3-C4-C5 63°; C3-C4-C5-F6 -72°; C1-N2-C8-N9 13°, 0.025

**CN(CC[C@@]12CCCCC[C@@H]1CNCC2)c1ccns1**

1: C1-N2-C3-C4 -71°; N2-C3-C4-C5 -168°; C3-C4-C5-C6 73°; C1-N2-C16-C17 -13°; C4 on C5 axial; C6 on C5 equatorial; C10 on C11 axial, 0.000
2: C1-N2-C3-C4 -60°; N2-C3-C4-C5 -67°; C3-C4-C5-C6 -47°; C1-N2-C16-C17 23°; C4 on C5 axial; C6 on C5 equatorial; C10 on C11 axial, 0.102
3: C1-N2-C3-C4 109°; N2-C3-C4-C5 -61°; C3-C4-C5-C6 76°; C1-N2-C16-C17 -4°; C4 on C5 axial; C6 on C5 equatorial; C10 on C11 axial, 0.102
4: C1-N2-C3-C4 69°; N2-C3-C4-C5 59°; C3-C4-C5-C6 37°; C1-N2-C16-C17 167°; C4 on C5 axial; C6 on C5 equatorial; C10 on C11 axial, 0.121
5: C1-N2-C3-C4 73°; N2-C3-C4-C5 171°; C3-C4-C5-C6 50°; C1-N2-C16-C17 -168°; C4 on C5 axial; C6 on C5 equatorial; C10 on C11 axial, 0.155